# Geometry (calculated, gas phase, Å, at the energy minimum)

## C1CN[C@H]2NCCC[C@@H]2C1, C8H16N2

26
C8H16N2
C 2.34 0.65 -0.87
C 1.78 1.86 -0.14
N 0.33 1.89 -0.26
C -0.28 0.72 0.34
N -1.72 0.91 0.32
C -2.42 -0.26 0.84
C -2.04 -1.57 0.15
C -0.52 -1.76 0.17
C 0.18 -0.53 -0.40
C 1.70 -0.63 -0.34
H 3.42 0.62 -0.76
H 2.12 0.75 -1.94
H 2.18 2.78 -0.56
H 2.10 1.81 0.91
H -0.05 2.71 0.20
H 0.00 0.60 1.40
H -2.00 1.07 -0.64
H -2.19 -0.34 1.91
H -3.50 -0.08 0.76
H -2.38 -1.53 -0.89
H -2.54 -2.41 0.63
H -0.23 -2.65 -0.38
H -0.20 -1.90 1.21
H -0.12 -0.41 -1.45
H 2.00 -0.78 0.70
H 2.05 -1.50 -0.90

Rotational constants (GHz): 2.516, 1.079, 0.809

## C1CN[C@@H]2NCNC[C@@H]2C1, C7H15N3

25
C7H15N3
C 2.16 -0.38 -0.47
C 1.31 -0.96 -1.60
N -0.08 -0.52 -1.58
C -0.73 -0.80 -0.30
N -2.10 -0.31 -0.35
C -2.21 1.12 -0.13
N -1.52 1.67 1.03
C -0.13 1.25 1.03
C 0.04 -0.27 0.92
C 1.51 -0.70 0.87
H 2.24 0.70 -0.60
H 3.17 -0.79 -0.51
H 1.31 -2.05 -1.53
H 1.73 -0.70 -2.57
H -0.13 0.47 -1.78
H -0.78 -1.90 -0.23
H -2.65 -0.80 0.35
H -1.81 1.63 -1.01
H -3.27 1.38 -0.07
H -1.98 1.33 1.87
H 0.36 1.75 0.19
H 0.36 1.61 1.93
H -0.43 -0.71 1.81
H 2.06 -0.24 1.70
H 1.56 -1.78 1.03

Rotational constants (GHz): 2.338, 1.179, 0.948

## C1CN[C@@H]2NCNC[C@H]2C1, C7H15N3

25
C7H15N3
C 0.01 -2.34 -0.80
C -0.85 -1.52 -1.74
N -0.33 -0.16 -1.83
C -0.36 0.50 -0.55
N 0.01 1.90 -0.72
C 0.07 2.56 0.56
N 1.00 1.90 1.47
C 0.57 0.53 1.74
C 0.54 -0.24 0.43
C 0.07 -1.68 0.58
H -0.40 -3.35 -0.72
H 1.01 -2.42 -1.21
H -0.84 -1.96 -2.74
H -1.89 -1.53 -1.38
H -0.88 0.39 -2.48
H -1.38 0.51 -0.11
H 0.94 1.91 -1.14
H -0.96 2.58 0.96
H 0.39 3.59 0.42
H 1.07 2.43 2.34
H -0.43 0.49 2.20
H 1.28 0.07 2.44
H 1.55 -0.23 0.00
H 0.74 -2.23 1.24
H -0.92 -1.69 1.04

Rotational constants (GHz): 2.577, 1.089, 0.818

## C1CN[C@@H]2NCO[C@H]3CCNC[C@]23C1, C10H19N3O

33
C10H19N3O
C 2.51 0.35 -0.15
C 2.56 -0.76 -1.21
N 1.26 -0.94 -1.86
C 0.31 -1.23 -0.81
N -0.91 -1.88 -1.23
C -1.57 -2.38 -0.03
O -1.35 -1.58 1.15
C -1.26 -0.22 0.77
C -1.49 0.79 1.85
C -1.63 2.14 1.13
N -0.50 2.38 0.23
C -0.26 1.33 -0.77
C 0.04 0.05 0.01
C 1.33 0.24 0.82
H 3.45 0.34 0.40
H 2.46 1.32 -0.65
H 3.31 -0.51 -1.96
H 2.88 -1.69 -0.71
H 1.30 -1.75 -2.47
H 0.75 -1.94 -0.09
H -1.51 -1.23 -1.72
H -2.65 -2.45 -0.23
H -1.18 -3.36 0.23
H -2.08 -0.05 0.04
H -2.40 0.58 2.40
H -0.66 0.81 2.56
H -1.68 2.96 1.84
H -2.59 2.11 0.58
H -0.63 3.27 -0.23
H -1.13 1.16 -1.42
H 0.56 1.64 -1.40
H 1.29 1.13 1.44
H 1.46 -0.63 1.48

Rotational constants (GHz): 0.949, 0.756, 0.527

## C1CN[C@@H]2NCS[C@H]2C1, C6H12N2S

21
C6H12N2S
C -0.97 0.55 1.81
C -1.62 1.09 0.53
N -1.40 0.17 -0.59
C 0.02 0.02 -0.82
N 0.32 -0.80 -1.97
C 1.75 -1.01 -1.94
S 2.32 -1.05 -0.16
C 0.65 -0.64 0.41
C 0.52 0.28 1.61
H -1.13 1.27 2.61
H -1.47 -0.37 2.09
H -1.21 2.09 0.32
H -2.69 1.20 0.68
H -1.83 0.55 -1.43
H 0.52 0.99 -0.97
H -0.16 -1.69 -1.84
H 2.26 -0.19 -2.43
H 2.01 -1.94 -2.43
H 0.10 -1.56 0.60
H 0.95 -0.16 2.50
H 1.06 1.21 1.41

Rotational constants (GHz): 2.572, 1.185, 0.861

## C1CN[C@@H]2NCS[C@@H]3CSCN[C@@H]3[C@H]2C1, C10H19N3S2

34
C10H19N3S2
C -2.76 -0.97 0.95
C -2.28 -2.37 0.65
N -0.84 -2.43 0.84
C -0.10 -1.56 -0.08
N 1.32 -1.81 0.01
C 2.01 -1.25 1.14
S 2.59 0.48 0.80
C 1.72 0.76 -0.77
C 2.38 1.91 -1.54
S 2.20 3.53 -0.76
C 0.38 3.42 -0.60
N -0.09 2.25 0.10
C 0.22 0.99 -0.56
C -0.49 -0.11 0.24
C -2.01 0.03 0.08
H -2.58 -0.75 2.01
H -3.83 -0.89 0.77
H -2.75 -3.10 1.32
H -2.57 -2.64 -0.38
H -0.52 -3.38 0.70
H -0.40 -1.77 -1.13
H 1.53 -2.79 -0.10
H 2.90 -1.83 1.34
H 1.39 -1.22 2.04
H 1.87 -0.14 -1.35
H 1.94 1.95 -2.54
H 3.45 1.72 -1.64
H 0.07 4.32 -0.07
H -0.06 3.43 -1.60
H 0.34 2.23 1.03
H -0.23 1.04 -1.56
H -0.24 0.05 1.29
H -2.29 1.05 0.32
H -2.26 -0.14 -0.97

Rotational constants (GHz): 0.902, 0.354, 0.280